Isomers, calculated (isolated molecules, 298.15 K)

**C8H17FN2O2 (±1 kJ/mol)**

isomer,ΔH relative to the lowest isomer listed (kJ/mol)
CC[C@@H]1[C@@H](F)[C@@H](CO)NC[C@H]1NO,15.1
CC[C@@H]1[C@@H](F)[C@H](CO)NC[C@H]1NO,0.0
CC[C@@H]1[C@@H](F)[C@H](CO)NC[C@@H]1NO,2.6
CC[C@@H]1[C@H](F)[C@@H](CO)NC[C@@H]1NO,10.6

**C5H15BO3Si (±1.9 kJ/mol)**

isomer,ΔH relative to the lowest isomer listed (kJ/mol)
CC(C)(C)CO[SiH2]B(O)O,47.8
C[Si](C)(C)[C@@H](O)CB(O)O,0.0
C[Si](C)(C)C[C@@H](O)B(O)O,3.3
C[Si](C)(C)COCB(O)O,48.0

**C8H11NO3S2 (±3 kJ/mol)**

isomer,ΔH relative to the lowest isomer listed (kJ/mol)
COc1cccc(S(=O)(=O)NCS)c1,40.2
CS(=O)(=O)CN(C=O)Cc1cccs1,0.0

**C8H14O4 (±2 kJ/mol)**

isomer,ΔH relative to the lowest isomer listed (kJ/mol)
C=C(C)[C@@H](O)[C@@H](O)CC(=O)OC,101.6
CC(C)[C@@H](O)C(=O)CCC(=O)O,0.0
CC(C)(C)CC(=O)[C@@H](O)C(=O)O,10.2
C=CC[C@@H](O)[C@H](O)CCC(=O)O,76.0
COC(=O)[C@@H](O)C(=O)CC(C)C,68.0

**C6H13N (±0.7 kJ/mol)**

isomer,ΔH relative to the lowest isomer listed (kJ/mol)
CC[C@@H]1C[C@H]1CN,0.0
CC[C@@H]1C[C@@H]1CN,6.9

**C13H24O4S2 (±1.2 kJ/mol)**

isomer,ΔH relative to the lowest isomer listed (kJ/mol)
CCO[C@@]1(C[C@@H]2CCOC2)CCCS[C@@H]1S(C)(=O)=O,5.0
CCO[C@@]1(C[C@H]2CCOC2)CCCS[C@@H]1S(C)(=O)=O,0.0
CCO[C@@]1(C[C@H]2CCOC2)CCCS[C@H]1S(C)(=O)=O,4.0

**C8H14N2 (±0.8 kJ/mol)**

isomer,ΔH relative to the lowest isomer listed (kJ/mol)
C=C[C@@]12CNC[C@H]1CCN2,52.2
C=C[C@@]12CNC[C@@H]1CCN2,0.0

**C10H14N4O (±3 kJ/mol)**

isomer,ΔH relative to the lowest isomer listed (kJ/mol)
CC(=O)N[C@@H]1Cc2nc(N)nc(C)c2C1,0.0
O=C(Nc1ncccn1)NC1CCCC1,33.4
C=Cc1cc(NC(C)=O)nc(N(C)C)n1,101.5